## Effects of one substituent, computed (gas phase, 298.15 K, ±0.02 eV)

### Bond dissociation enthalpy

{"substituent": "carboxy", "molecule": "COCOCC(=O)O", "product": "[CH3] + [O]COCC(=O)O", "bond_dissociation_enthalpy_ev": 3.579}
{"substituent": "4-aminophenyl", "molecule": "COCOCc1ccc(N)cc1", "product": "[CH3] + Nc1ccc(COC[O])cc1", "bond_dissociation_enthalpy_ev": 3.593}
{"substituent": "mercapto", "molecule": "COCOCS", "product": "[CH3] + [O]COCS", "bond_dissociation_enthalpy_ev": 3.593}
{"substituent": "propynyl", "molecule": "CC#CCOCOC", "product": "CC#CCOC[O] + [CH3]", "bond_dissociation_enthalpy_ev": 3.593}
{"substituent": "methoxy", "molecule": "COCOCOC", "product": "[CH3] + COCOC[O]", "bond_dissociation_enthalpy_ev": 3.595}
{"substituent": "2-furyl", "molecule": "COCOCc1ccco1", "product": "[CH3] + [O]COCc1ccco1", "bond_dissociation_enthalpy_ev": 3.602}
{"substituent": "H", "molecule": "COCOC", "product": "[CH3] + COC[O]", "bond_dissociation_enthalpy_ev": 3.604}
{"substituent": "trimethylsilyl", "molecule": "COCOC[Si](C)(C)C", "product": "[CH3] + C[Si](C)(C)COC[O]", "bond_dissociation_enthalpy_ev": 3.609}
{"substituent": "4-(trifluoromethyl)phenyl", "molecule": "COCOCc1ccc(C(F)(F)F)cc1", "product": "[CH3] + [O]COCc1ccc(C(F)(F)F)cc1", "bond_dissociation_enthalpy_ev": 3.611}
{"substituent": "propargyl", "molecule": "C#CCCOCOC", "product": "C#CCCOC[O] + [CH3]", "bond_dissociation_enthalpy_ev": 3.614}
{"substituent": "dimethylphosphino", "molecule": "COCOCP(C)C", "product": "[CH3] + CP(C)COC[O]", "bond_dissociation_enthalpy_ev": 3.620}
{"substituent": "carboxymethyl", "molecule": "COCOCCC(=O)O", "product": "[CH3] + [O]COCCC(=O)O", "bond_dissociation_enthalpy_ev": 3.628}

{"substituent": "methylthio", "molecule": "CSc1cccc(OP(=O)(O)O)c1", "product": "CSc1cccc([O])c1 + O=[P](O)O", "bond_dissociation_enthalpy_ev": 3.949}
{"substituent": "methoxymethyl", "molecule": "COCc1cccc(OP(=O)(O)O)c1", "product": "COCc1cccc([O])c1 + O=[P](O)O", "bond_dissociation_enthalpy_ev": 3.952}
{"substituent": "propargyl", "molecule": "C#CCc1cccc(OP(=O)(O)O)c1", "product": "C#CCc1cccc([O])c1 + O=[P](O)O", "bond_dissociation_enthalpy_ev": 3.957}
{"substituent": "cyclopropyl", "molecule": "O=P(O)(O)Oc1cccc(C2CC2)c1", "product": "O=[P](O)O + [O]c1cccc(C2CC2)c1", "bond_dissociation_enthalpy_ev": 3.958}
{"substituent": "dimethylamino", "molecule": "CN(C)c1cccc(OP(=O)(O)O)c1", "product": "CN(C)c1cccc([O])c1 + O=[P](O)O", "bond_dissociation_enthalpy_ev": 3.960}
{"substituent": "propynyl", "molecule": "CC#Cc1cccc(OP(=O)(O)O)c1", "product": "CC#Cc1cccc([O])c1 + O=[P](O)O", "bond_dissociation_enthalpy_ev": 3.976}
{"substituent": "4-fluorophenyl", "molecule": "O=P(O)(O)Oc1cccc(-c2ccc(F)cc2)c1", "product": "O=[P](O)O + [O]c1cccc(-c2ccc(F)cc2)c1", "bond_dissociation_enthalpy_ev": 3.978}
{"substituent": "2-thienyl", "molecule": "O=P(O)(O)Oc1cccc(-c2cccs2)c1", "product": "O=[P](O)O + [O]c1cccc(-c2cccs2)c1", "bond_dissociation_enthalpy_ev": 3.982}
{"substituent": "phenyl", "molecule": "O=P(O)(O)Oc1cccc(-c2ccccc2)c1", "product": "O=[P](O)O + [O]c1cccc(-c2ccccc2)c1", "bond_dissociation_enthalpy_ev": 3.984}
{"substituent": "vinyl", "molecule": "C=Cc1cccc(OP(=O)(O)O)c1", "product": "C=Cc1cccc([O])c1 + O=[P](O)O", "bond_dissociation_enthalpy_ev": 3.991}
{"substituent": "trifluoromethyl", "molecule": "O=P(O)(O)Oc1cccc(C(F)(F)F)c1", "product": "O=[P](O)O + [O]c1cccc(C(F)(F)F)c1", "bond_dissociation_enthalpy_ev": 4.008}
{"substituent": "cyano", "molecule": "N#Cc1cccc(OP(=O)(O)O)c1", "product": "N#Cc1cccc([O])c1 + O=[P](O)O", "bond_dissociation_enthalpy_ev": 4.038}

### Exchange of bromine for amino with N

{"substituent": "acetoxy", "molecule": "CC(=O)OC(Br)CC1CCC1", "product": "CC(=O)OC(N)CC1CCC1 + Br", "reaction_enthalpy_ev": -0.066}
{"substituent": "methoxycarbonyl", "molecule": "COC(=O)C(Br)CC1CCC1", "product": "COC(=O)C(N)CC1CCC1 + Br", "reaction_enthalpy_ev": 0.088}
{"substituent": "2-furyl", "molecule": "BrC(CC1CCC1)c1ccco1", "product": "NC(CC1CCC1)c1ccco1 + Br", "reaction_enthalpy_ev": 0.190}
{"substituent": "H", "molecule": "BrCCC1CCC1", "product": "NCCC1CCC1 + Br", "reaction_enthalpy_ev": 0.277}
{"substituent": "tert-butyl", "molecule": "CC(C)(C)C(Br)CC1CCC1", "product": "CC(C)(C)C(N)CC1CCC1 + Br", "reaction_enthalpy_ev": 0.281}
{"substituent": "silyl", "molecule": "[SiH3]C(Br)CC1CCC1", "product": "NC([SiH3])CC1CCC1 + Br", "reaction_enthalpy_ev": 0.359}